# Proton affinities (computed, isolated molecules, 298.15 K, ±2 kJ/mol)

## N#Cc1ccc(C(CN)C(=O)O)cc1

ion formed: atom, proton affinity (kJ/mol)
N#Cc1ccc(C(C[NH3+])C(=O)O)cc1: N, 921
[NH+]#Cc1ccc(C(CN)C(=O)O)cc1: N, 823

## N#Cc1ccc(CC(C(=O)O)C(F)F)cc1

[NH+]#Cc1ccc(CC(C(=O)O)C(F)F)cc1: N, 821
N#Cc1ccc(CC(C(O)=[OH+])C(F)F)cc1: O, 779

## N#Cc1ccc(CC(C(=O)O)C2CC2)cc1

[NH+]#Cc1ccc(CC(C(=O)O)C2CC2)cc1: N, 830
N#Cc1ccc(CC(C(O)=[OH+])C2CC2)cc1: O, 815

## NC(=O)C(Cc1ccco1)C(=O)O

NC(=[OH+])C(Cc1ccco1)C(=O)O: O, 903

## NC(=O)CC(C(=O)O)C1CO1

NC(=[OH+])CC(C(=O)O)C1CO1: O, 914

## NC(=O)CC(Cl)C(=O)O

NC(=[OH+])CC(Cl)C(=O)O: O, 899